**Electron affinities of radicals, computed (isolated molecules, 298.15 K, from a machine-learned potential, ±0.5 kcal/mol)**

radical: anion; electron affinity (kcal/mol)
- [CH2]C(=O)c1ccnnn1: [CH2-]C(=O)c1ccnnn1; 60.1